Isomers, computed (isolated molecules, 298.15 K)

C13H17F (±0.2 kcal/mol)

isomer,ΔH relative to the lowest isomer listed (kcal/mol)
F[C@@H]1CCCC[C@H]1Cc1ccccc1,0.2
F[C@@H]1CCCC[C@@H]1Cc1ccccc1,0.0

C12H10O3 (±0.7 kcal/mol)

isomer,ΔH relative to the lowest isomer listed (kcal/mol)
C#CC(=O)CC(=O)c1ccc(OC)cc1,69.2
O=C[C@@H](/C=C/c1ccco1)c1ccco1,61.5
CC#CC(=O)CC(=O)Oc1ccccc1,50.9
C#CCC(=O)c1cccc(OC(C)=O)c1,48.2
C=Cc1ccc2cc(C(=O)OC)oc2c1,26.0
COC(=O)c1cccc2ccc(O)cc12,0.0

C6H9NO3 (±0.2 kcal/mol)

isomer,ΔH relative to the lowest isomer listed (kcal/mol)
CC(=O)C[C@@H](N=O)[C@H]1CO1,0.3
CC(=O)C[C@@H](N=O)[C@@H]1CO1,0.0